**Geometry, computed (gas phase, Å, at the energy minimum)**

NS(=O)(=O)C[P@](COc1nc[nH]n1)c1nnsn1, C5H8N7O3PS2:

Rotational constants (GHz): 0.312, 0.270, 0.162

26
NS(=O)(=O)C[P@](COc1nc[nH]n1)c1nnsn1 C5H8N7O3PS2
C 0.914 -1.615 -0.483
O -0.939 0.615 0.145
N -1.550 2.197 1.763
N 3.285 -2.555 0.297
O 1.788 -1.427 1.933
N -0.057 -0.118 -4.337
H 0.711 0.874 1.379
S 1.756 -2.382 0.866
S -0.350 1.494 -4.153
O 1.213 -3.688 1.046
H -2.885 3.182 2.974
H 1.083 -2.213 -1.376
H -4.751 1.731 1.955
N 0.509 -0.570 -3.262
C -3.705 1.688 1.706
H 0.505 2.106 0.116
C 0.677 0.421 -2.328
N -3.148 0.879 0.827
N -2.781 2.475 2.271
C 0.406 1.045 0.346
H 3.942 -1.962 0.780
H 3.561 -3.525 0.269
H -0.146 -1.620 -0.230
N 0.264 1.631 -2.663
C -1.844 1.235 0.909
P 1.540 0.104 -0.748

NS(=O)(=O)CS(=O)(=O)[C@H](/C=N/O)C(=O)Nc1nnno1, C5H8N6O7S2:

Rotational constants (GHz): 0.497, 0.173, 0.143

28
NS(=O)(=O)CS(=O)(=O)[C@H](/C=N/O)C(=O)Nc1nnno1 C5H8N6O7S2
O -1.270 0.657 1.423
O 2.826 2.986 2.039
H -1.925 -1.635 -0.651
O 2.175 0.201 -1.402
C 0.559 -1.946 -0.496
N 3.882 2.025 0.053
O -0.126 1.067 -1.759
H 0.401 2.090 0.936
C -1.131 -0.232 0.616
H 0.902 -0.588 1.096
H 1.297 2.918 -0.385
N -0.355 -2.568 -1.125
H 1.578 -2.317 -0.476
C 0.279 -0.650 0.202
O -3.924 0.330 0.955
C -3.489 -0.631 0.174
O 0.122 -3.728 -1.704
N -5.365 0.220 0.815
N -4.429 -1.314 -0.421
H -0.652 -4.094 -2.143
S 0.924 0.666 -0.880
C 1.235 2.027 0.236
H 4.657 2.575 0.390
N -2.162 -0.888 -0.001
S 2.732 1.852 1.186
N -5.576 -0.720 0.029
O 2.711 0.526 1.719
H 4.124 1.169 -0.424

NS(=O)(=O)CS(=O)(=O)[C@H](Nc1nc[nH]n1)c1ccnnc1, C8H11N7O4S2:

Rotational constants (GHz): 0.310, 0.249, 0.172

32
NS(=O)(=O)CS(=O)(=O)[C@H](Nc1nc[nH]n1)c1ccnnc1 C8H11N7O4S2
S 3.050 0.378 -0.598
N -2.264 3.498 -0.618
H -2.050 -0.048 1.328
N -1.785 0.274 0.409
C 2.255 -0.590 0.681
C -3.080 3.430 0.439
H 4.169 1.828 0.649
C -2.112 1.603 0.199
C -1.164 -3.938 -0.178
H -1.763 -2.381 1.181
C -0.572 -1.669 -0.476
O 2.060 0.551 -1.609
C -1.227 -2.624 0.275
H -2.083 4.265 -1.239
N 3.370 1.832 0.032
N -0.511 -4.314 -1.276
N -1.619 2.315 -0.797
H 2.548 2.285 0.415
O 0.270 -0.747 2.343
N -3.014 2.234 0.992
N 0.117 -3.396 -2.005
H -1.652 -4.739 0.358
C -0.541 -0.216 -0.103
O 4.295 -0.256 -0.856
S 0.682 0.063 1.233
C 0.088 -2.121 -1.621
H -3.690 4.251 0.771
H 2.110 -1.597 0.291
H 2.883 -0.625 1.570
H -0.221 0.402 -0.940
O 0.832 1.481 1.411
H 0.622 -1.431 -2.262

NS(=O)(=O)CS(=O)(=O)[C@H]1CN[C@H]2C[C@@H]12, C6H12N2O4S2:

Rotational constants (GHz): 1.086, 0.393, 0.354

26
NS(=O)(=O)CS(=O)(=O)[C@H]1CN[C@H]2C[C@@H]12 C6H12N2O4S2
H -0.567 3.587 -1.495
S -0.815 -0.247 1.022
H 0.886 2.486 0.846
N -1.090 -3.638 0.510
H -2.218 1.646 -1.101
H -0.717 -0.233 -1.298
C 1.011 0.900 -0.726
C 0.439 -1.499 1.277
C 1.490 2.124 0.027
C -0.434 0.503 -0.550
O 0.295 -2.418 -1.121
C -1.225 1.815 -0.692
C 0.977 2.247 -1.382
H 0.326 -1.810 2.314
O -0.617 0.704 2.076
S 0.333 -2.929 0.209
H 1.663 2.488 -2.179
H 1.711 0.144 -1.044
H 1.420 -1.049 1.130
O 1.350 -3.824 0.644
H -1.087 -4.170 1.368
H -1.873 -2.999 0.427
H -1.329 2.286 0.288
H 2.557 2.206 0.169
O -2.083 -0.918 0.903
N -0.403 2.597 -1.622

NS(=O)(=O)CS(=O)(=O)[C@H]1CN[C@@H]2C[C@@H]21, C6H12N2O4S2:

Rotational constants (GHz): 0.877, 0.498, 0.405

26
NS(=O)(=O)CS(=O)(=O)[C@H]1CN[C@@H]2C[C@@H]21 C6H12N2O4S2
O 1.530 -0.852 -2.294
O -1.986 -1.210 0.780
S -2.198 -1.276 -0.629
H 1.503 1.650 -1.475
H -0.996 -0.491 -2.498
C 1.081 1.271 2.369
H 1.999 1.820 2.212
H -0.926 0.642 -1.102
O 0.708 -2.297 -0.449
C 0.711 0.169 1.403
H 0.276 -0.743 1.776
S 0.794 -1.007 -1.075
H -1.311 -3.319 -0.690
H 0.825 1.097 3.403
N -1.992 -2.784 -1.214
H 2.507 -0.254 0.205
O -3.409 -0.787 -1.201
H -1.072 1.496 1.752
C 1.491 0.136 0.113
N 0.204 2.121 0.137
H 2.349 2.096 0.005
H 0.247 3.126 0.236
C 1.468 1.584 -0.389
C -0.867 -0.403 -1.422
C -0.054 1.456 1.398
H -2.882 -3.240 -1.350

NS(=O)(=O)CS(=O)(=O)c1nc([N+](=O)[O-])nn1COCO, C5H9N5O8S2:

Rotational constants (GHz): 0.329, 0.280, 0.228

29
NS(=O)(=O)CS(=O)(=O)c1nc([N+](=O)[O-])nn1COCO C5H9N5O8S2
O -1.014 4.397 0.215
N -1.783 0.986 0.462
O -2.771 -1.785 0.417
N -0.411 0.746 -1.242
C 2.538 0.234 -1.064
H 0.667 -2.273 0.030
H 3.795 0.197 -2.521
H -0.531 -3.214 0.989
S -1.567 -1.613 -0.323
O 0.939 -2.165 2.943
O 1.496 -0.573 -1.610
C -0.216 -2.222 0.664
O 3.275 0.860 -2.061
H -1.612 -1.529 3.311
O -2.073 3.331 1.795
H -0.068 -0.505 -2.866
O 0.864 -0.072 1.591
N -0.360 2.052 -0.941
N -1.450 3.394 0.750
O -1.410 -2.129 -1.644
S 0.245 -1.248 2.109
H -1.648 -0.091 2.382
C -1.198 2.129 0.075
H 2.122 1.020 -0.437
H 3.129 -0.453 -0.464
H 0.896 1.016 -2.796
C -1.261 0.128 -0.395
C 0.501 0.170 -2.238
N -1.092 -0.786 2.870